Proton affinities, calculated (isolated molecules, 298.15 K, ±2 kJ/mol):

C=C(C)CC(CC=O)c1ccc(OC)cc1

ion formed	atom	proton affinity (kJ/mol)
C=C(C)CC(CC=[OH+])c1ccc(OC)cc1	O	850.8
C=C(C)CC(CC=O)c1ccc([OH+]C)cc1	O	803.1

C=CC(C)CC=O

ion formed	atom	proton affinity (kJ/mol)
C=CC(C)CC=[OH+]	O	814.5

C=CCC(CC=C)CC=O

ion formed	atom	proton affinity (kJ/mol)
C=CCC(CC=C)CC=[OH+]	O	825.0

C=CCC(CC=O)B(O)O

ion formed	atom	proton affinity (kJ/mol)
C=CCC(CC=[OH+])B(O)O	O	862.6
C=CCC(CC=O)B(O)[OH2+]	O	747.8

C=CCC(CC=O)CC(C)=O

ion formed	atom	proton affinity (kJ/mol)
C=CCC(CC=O)CC(C)=[OH+]	O	901.9

C=CCC(CC=O)COC

ion formed	atom	proton affinity (kJ/mol)
C=CCC(CC=O)C[OH+]C	O	894.9

C=CCC(CC=O)c1ccc(F)cc1

ion formed	atom	proton affinity (kJ/mol)
C=CCC(CC=[OH+])c1ccc(F)cc1	O	832.9

C=CCCC(CC=O)C(=O)O

ion formed	atom	proton affinity (kJ/mol)
C=CCCC(CC=O)C(O)=[OH+]	O	872.9